Reaction energies, computed (gas phase, 298.15 K, machine-learned potential, ±3 kJ/mol)

reaction: type | reaction enthalpy (kJ/mol)
CSCC(C)C1CC1 + hydrogen, [H][H] → CSCC(C)C(C)C: opening of the three-membered ring with hydrogen | -149
CSCC(C)C1CC1 + hydrogen, [H][H] → CCCC(C)CSC: opening of the three-membered ring with hydrogen | -147
CSCC(C)C1CC1 + chlorine, ClCl → CC(CSCCl)C1CC1 + hydrogen chloride, Cl: chlorination of a saturated carbon | -118
CSCC(C)C1CC1 + chlorine, ClCl → CSC(Cl)C(C)C1CC1 + hydrogen chloride, Cl: chlorination of a saturated carbon | -126
CC(C)(CC(N)=O)C(F)(F)F + methane, C → CC(C)CC(N)=O + CC(F)(F)F: exchange of groups with methane | 9
CC(C)(CC(N)=O)C(F)(F)F + water, O → CC(C)(CC(=O)O)C(F)(F)F + ammonia, N: hydrolysis of the C(=O)-N bond | 3
CC(C)(CC(N)=O)C(F)(F)F + methane, C → CC(C)C(F)(F)F + CCC(N)=O: exchange of groups with methane | 13
CC(C)(CC(N)=O)C(F)(F)F + chlorine, ClCl → CC(C)(C(Cl)C(N)=O)C(F)(F)F + hydrogen chloride, Cl: chlorination of a saturated carbon | -103
O=C(NCBr)c1cccc(Cl)c1 + methane, C → Cc1cccc(Cl)c1 + O=CNCBr: exchange of groups with methane | 37
O=C(NCBr)c1cccc(Cl)c1 + hydrogen chloride, Cl → O=C(NCCl)c1cccc(Cl)c1 + hydrogen bromide, Br: exchange of bromine for chlorine | 9
O=C(NCBr)c1cccc(Cl)c1 + nitric acid, O[N+](=O)[O-] → O=C(NCBr)c1cccc(Cl)c1[N+](=O)[O-] + water, O: nitration of the aromatic ring with nitric acid | -87
O=C(NCBr)c1cccc(Cl)c1 + ammonia, N → NCNC(=O)c1cccc(Cl)c1 + hydrogen bromide, Br: exchange of bromine for amino | 4